## Bond strengths, computed (gas phase, 298.15 K, ±0.02 eV)

### O=CC=CC(O)CCO

bond: radicals formed | bond dissociation enthalpy (eV)
C-C: O=CC=C[CH]O + [CH2]CO | 2.668
C-H: O=CC=C[C](O)CCO + hydrogen atom ([H]) | 2.907
C-O: O=CC=C[CH]CCO + hydroxyl radical ([OH]) | 3.474
C-C: [CH2]C(O)C=CC=O + [CH2]O | 3.889
C-H: O=[C]C=CC(O)CCO + hydrogen atom ([H]) | 3.910
C-H: O=CC=CC(O)C[CH]O + hydrogen atom ([H]) | 4.146
C-O: [CH2]CC(O)C=CC=O + hydroxyl radical ([OH]) | 4.154
C-C: [CH]=CC=O + O[CH]CCO | 4.251
C-C: formyl radical ([CH]=O) + [CH]=CC(O)CCO | 4.284
C-H: O=CC=CC(O)[CH]CO + hydrogen atom ([H]) | 4.432
O-H: [O]CCC(O)C=CC=O + hydrogen atom ([H]) | 4.607
O-H: [O]C(C=CC=O)CCO + hydrogen atom ([H]) | 4.675
C-H: O=CC=[C]C(O)CCO + hydrogen atom ([H]) | 4.720
C-H: O=C[C]=CC(O)CCO + hydrogen atom ([H]) | 4.790

### O=CC=CC(O)CO

C-C: O=CC=C[CH]O + [CH2]O | 2.498
C-H: O=CC=C[C](O)CO + hydrogen atom ([H]) | 2.968
C-O: O=CC=C[CH]CO + hydroxyl radical ([OH]) | 3.544
C-H: O=[C]C=CC(O)CO + hydrogen atom ([H]) | 3.915
C-H: O=CC=CC(O)[CH]O + hydrogen atom ([H]) | 4.180
C-O: [CH2]C(O)C=CC=O + hydroxyl radical ([OH]) | 4.183
C-C: formyl radical ([CH]=O) + [CH]=CC(O)CO | 4.213
C-C: [CH]=CC=O + O[CH]CO | 4.258
O-H: [O]CC(O)C=CC=O + hydrogen atom ([H]) | 4.598
O-H: [O]C(C=CC=O)CO + hydrogen atom ([H]) | 4.646
C-H: O=CC=[C]C(O)CO + hydrogen atom ([H]) | 4.696
C-H: O=C[C]=CC(O)CO + hydrogen atom ([H]) | 4.774

### O=CC=CC(O)[N+](=O)[O-]

C-N: O=CC=C[CH]O + O=[N+][O-] | 1.338
C-H: O=CC=C[C](O)[N+](=O)[O-] + hydrogen atom ([H]) | 3.196
C-O: O=CC=C[CH][N+](=O)[O-] + hydroxyl radical ([OH]) | 3.501
C-C: [CH]=CC=O + O=[N+]([O-])[CH]O | 3.853
C-H: O=[C]C=CC(O)[N+](=O)[O-] + hydrogen atom ([H]) | 3.947
C-C: formyl radical ([CH]=O) + [CH]=CC(O)[N+](=O)[O-] | 4.192
C-H: O=C[C]=CC(O)[N+](=O)[O-] + hydrogen atom ([H]) | 4.789
O-H: [O]C(C=CC=O)[N+](=O)[O-] + hydrogen atom ([H]) | 4.820
C-H: O=CC=[C]C(O)[N+](=O)[O-] + hydrogen atom ([H]) | 4.820

### C#CCC(O)CC(C)=O

C-C: C#C[CH2] + CC(=O)C[CH]O | 3.310
C-C: C#CC[CH]O + [CH2]C(C)=O | 3.650
C-C: C#CCC(O)C[C]=O + methyl radical ([CH3]) | 3.736
C-C: C#CCC([CH2])O + acetyl radical (C[C]=O) | 3.756
C-H: C#C[CH]C(O)CC(C)=O + hydrogen atom ([H]) | 3.930
C-H: C#CCC(O)[CH]C(C)=O + hydrogen atom ([H]) | 4.091
C-H: C#CC[C](O)CC(C)=O + hydrogen atom ([H]) | 4.094
C-H: C#CCC(O)CC([CH2])=O + hydrogen atom ([H]) | 4.215
C-O: C#CC[CH]CC(C)=O + hydroxyl radical ([OH]) | 4.294
O-H: C#CCC([O])CC(C)=O + hydrogen atom ([H]) | 4.725
C-C: [C]#C + [CH2]C(O)CC(C)=O | 5.501
C-H: [C]#CCC(O)CC(C)=O + hydrogen atom ([H]) | 5.778

### C=C(C)C(O)CC(C)=O

C-C: C=C(C)[CH]O + [CH2]C(C)=O | 2.996
C-H: C=C(C)[C](O)CC(C)=O + hydrogen atom ([H]) | 3.518
C-O: C=C(C)[CH]CC(C)=O + hydroxyl radical ([OH]) | 3.664
C-C: C=C(C)C(O)C[C]=O + methyl radical ([CH3]) | 3.717
C-C: [CH2]C(O)C(=C)C + acetyl radical (C[C]=O) | 3.736
C-H: [CH2]C(=C)C(O)CC(C)=O + hydrogen atom ([H]) | 3.829
C-H: C=C(C)C(O)[CH]C(C)=O + hydrogen atom ([H]) | 4.070
C-C: C=[C]C + CC(=O)C[CH]O | 4.076
C-H: [CH2]C(=O)CC(O)C(=C)C + hydrogen atom ([H]) | 4.180
C-C: C=[C]C(O)CC(C)=O + methyl radical ([CH3]) | 4.368
O-H: C=C(C)C([O])CC(C)=O + hydrogen atom ([H]) | 4.704
C-H: [CH]=C(C)C(O)CC(C)=O + hydrogen atom ([H]) | 4.833

### C=C(C)CC(=O)CCO

C-C: [CH2]C(=C)C + O=[C]CCO | 3.113
C-H: C=C(C)[CH]C(=O)CCO + hydrogen atom ([H]) | 3.584
C-C: [CH2]C(=O)CC(=C)C + [CH2]O | 3.611
C-C: C=C(C)C[C]=O + [CH2]CO | 3.741
C-H: [CH2]C(=C)CC(=O)CCO + hydrogen atom ([H]) | 3.847
C-C: C=[C]C + [CH2]C(=O)CCO | 4.020
C-H: C=C(C)CC(=O)[CH]CO + hydrogen atom ([H]) | 4.061
C-H: C=C(C)CC(=O)C[CH]O + hydrogen atom ([H]) | 4.106
C-O: [CH2]CC(=O)CC(=C)C + hydroxyl radical ([OH]) | 4.173
C-C: C=[C]CC(=O)CCO + methyl radical ([CH3]) | 4.361
O-H: C=C(C)CC(=O)CC[O] + hydrogen atom ([H]) | 4.657
C-H: [CH]=C(C)CC(=O)CCO + hydrogen atom ([H]) | 4.869

### CC(=O)CC(O)C(C)=O

C-C: [CH2]C(C)=O + CC(=O)[CH]O | 2.914
C-C: CC(=O)C[CH]O + acetyl radical (C[C]=O) | 3.465
C-H: CC(=O)C[C](O)C(C)=O + hydrogen atom ([H]) | 3.478
C-C: acetyl radical (C[C]=O) + [CH2]C(O)C(C)=O | 3.681
C-C: methyl radical ([CH3]) + CC(=O)C(O)C[C]=O | 3.754
C-C: CC(=O)CC(O)[C]=O + methyl radical ([CH3]) | 3.758
C-O: CC(=O)[CH]CC(C)=O + hydroxyl radical ([OH]) | 3.892
C-H: CC(=O)[CH]C(O)C(C)=O + hydrogen atom ([H]) | 4.052
C-H: [CH2]C(=O)C(O)CC(C)=O + hydrogen atom ([H]) | 4.161
C-H: [CH2]C(=O)CC(O)C(C)=O + hydrogen atom ([H]) | 4.184
O-H: CC(=O)CC([O])C(C)=O + hydrogen atom ([H]) | 4.611

### CC(=O)CC(O)C(C)C

C-C: [CH2]C(C)=O + CC(C)[CH]O | 3.606
C-C: CC(=O)C[CH]O + isopropyl radical (C[CH]C) | 3.650
C-C: methyl radical ([CH3]) + CC(C)C(O)C[C]=O | 3.714
C-C: acetyl radical (C[C]=O) + [CH2]C(O)C(C)C | 3.732
C-C: C[CH]C(O)CC(C)=O + methyl radical ([CH3]) | 3.850
C-H: CC(=O)[CH]C(O)C(C)C + hydrogen atom ([H]) | 4.068
C-H: CC(=O)C[C](O)C(C)C + hydrogen atom ([H]) | 4.069
C-H: [CH2]C(=O)CC(O)C(C)C + hydrogen atom ([H]) | 4.180
C-H: C[C](C)C(O)CC(C)=O + hydrogen atom ([H]) | 4.226
C-O: CC(=O)C[CH]C(C)C + hydroxyl radical ([OH]) | 4.245
C-H: [CH2]C(C)C(O)CC(C)=O + hydrogen atom ([H]) | 4.391
O-H: CC(=O)CC([O])C(C)C + hydrogen atom ([H]) | 4.668